## Calculated enthalpies of isomers (isolated molecules, 298.15 K)

### C14H26N4O2 (±0.04 eV)

| isomer | ΔH relative to the lowest isomer listed (eV) |
| --- | --- |
| CN[C@@H]1C[C@H](NC(=O)N[C@@H]2C[C@@H]3C[C@@H]3CCO2)CCN1 | 0.000 |
| CN(C)[C@@H]1[C@@H]([C@@H](O)c2ncon2)CNC[C@H]1C(C)(C)C | 1.277 |

### C3H7NO2Si (±0.007 eV)

| isomer | ΔH relative to the lowest isomer listed (eV) |
| --- | --- |
| O=C(O)[C@@H]1N[C@H]1[SiH3] | 0.000 |
| O=C(O)[C@@H]1N[C@@H]1[SiH3] | 0.040 |

### C8H12O3 (±0.009 eV)

| isomer | ΔH relative to the lowest isomer listed (eV) |
| --- | --- |
| C=C/C(O)=C/C(=O)CCOC | 0.000 |
| C=C/C(O)=C\C(=O)CCOC | 0.446 |

### C7H7N5 (±0.02 eV)

| isomer | ΔH relative to the lowest isomer listed (eV) |
| --- | --- |
| NCc1ncnc2nccnc12 | 0.000 |
| CNc1ncnc2ccnnc12 | 0.339 |
| NNc1ccnc2cncnc12 | 0.441 |
| CNc1nccc2ncnnc12 | 0.600 |
| CNc1ccnc2ncnnc12 | 0.700 |
| C(=C/c1ncc[nH]1)/c1cnn[nH]1 | 0.717 |
| NCc1nccc2ncnnc12 | 0.978 |
| NNc1cccc2nncnc12 | 1.542 |
| NNc1cnc2nnccc2c1 | 1.717 |
| CCc1nncc2ncnnc12 | 1.902 |

### C5H11NO3S (±0.009 eV)

| isomer | ΔH relative to the lowest isomer listed (eV) |
| --- | --- |
| COC[C@@H]1N[C@H]1S(C)(=O)=O | 0.000 |
| COC[C@@H]1N[C@@H]1S(C)(=O)=O | 0.094 |

### C10H18S2 (±0.01 eV)

| isomer | ΔH relative to the lowest isomer listed (eV) |
| --- | --- |
| CC[C@@H]1CC[C@H]2CSCS[C@@H]2C1 | 0.000 |
| CC[C@@H]1CC[C@H]2CSCS[C@H]2C1 | 0.192 |
| CC[C@@H]1CC[C@@H]2CSCS[C@@H]2C1 | 0.266 |
| CC[C@@H]1CC[C@@H]2CSCS[C@H]2C1 | 0.274 |

### C10H12O (±0.009 eV)

| isomer | ΔH relative to the lowest isomer listed (eV) |
| --- | --- |
| CO/C=C/c1ccc(C)cc1 | 0.000 |
| CO/C=C\c1ccc(C)cc1 | 0.032 |

### C13H11FOS (±0.011 eV)

| isomer | ΔH relative to the lowest isomer listed (eV) |
| --- | --- |
| O/C(=C\c1cccs1)Cc1ccc(F)cc1 | 0.000 |
| O/C(=C/c1cccs1)Cc1ccc(F)cc1 | 0.109 |